**Bond strengths (computed, isolated molecules, 298.15 K, machine-learned potential, ±1.8 kJ/mol)**

**N#CCO[SiH2]CF**

bond	radicals formed	bond dissociation enthalpy (kJ/mol)
C-O	[CH2]C#N + [O][SiH2]CF	356.8
C-Si	N#CCO[SiH2] + [CH2]F	358.1
C-H	N#C[CH]O[SiH2]CF + [H] (hydrogen atom)	367.2
Si-H	N#CCO[SiH]CF + [H] (hydrogen atom)	391.7
C-H	N#CCO[SiH2][CH]F + [H] (hydrogen atom)	396.4
C-F	[CH2][SiH2]OCC#N + [F] (fluorine atom)	431.6
C-C	[C]#N + [CH2]O[SiH2]CF	475.5
O-Si	N#CC[O] + FC[SiH2]	485.9

**N#C[SiH2]OCC=O**

bond	radicals formed	bond dissociation enthalpy (kJ/mol)
C-C	[CH2]O[SiH2]C#N + [CH]=O (formyl radical)	341.5
C-H	N#C[SiH2]O[CH]C=O + [H] (hydrogen atom)	343.6
C-O	N#C[SiH2][O] + [CH2]C=O	381.1
C-H	N#C[SiH2]OC[C]=O + [H] (hydrogen atom)	381.3
Si-H	N#C[SiH]OCC=O + [H] (hydrogen atom)	386.0
O-Si	N#C[SiH2] + [O]CC=O	486.5
C-Si	[C]#N + O=CCO[SiH2]	521.1

**NCCO[SiH3]**

bond	radicals formed	bond dissociation enthalpy (kJ/mol)
C-C	[CH2]N + [CH2]O[SiH3]	340.4
C-N	[NH2] (amino radical) + [CH2]CO[SiH3]	366.0
C-H	N[CH]CO[SiH3] + [H] (hydrogen atom)	382.5
Si-H	NCCO[SiH2] + [H] (hydrogen atom)	388.4
C-H	NC[CH]O[SiH3] + [H] (hydrogen atom)	398.2
C-O	[CH2]CN + [O][SiH3]	409.1
N-H	[NH]CCO[SiH3] + [H] (hydrogen atom)	419.6
O-Si	NCC[O] + [SiH3]	470.6

**NCO[SiH3]**

bond	radicals formed	bond dissociation enthalpy (kJ/mol)
C-N	[NH2] (amino radical) + [CH2]O[SiH3]	372.4
Si-H	NCO[SiH2] + [H] (hydrogen atom)	387.8
C-H	N[CH]O[SiH3] + [H] (hydrogen atom)	394.5
C-O	[CH2]N + [O][SiH3]	395.9
N-H	[NH]CO[SiH3] + [H] (hydrogen atom)	429.0
O-Si	NC[O] + [SiH3]	467.9

**O=C(O)CCO[SiH3]**

bond	radicals formed	bond dissociation enthalpy (kJ/mol)
C-C	[CH2]C(=O)O + [CH2]O[SiH3]	351.4
Si-H	O=C(O)CCO[SiH2] + [H] (hydrogen atom)	385.8
C-C	O=[C]O + [CH2]CO[SiH3]	392.0
C-H	O=C(O)[CH]CO[SiH3] + [H] (hydrogen atom)	400.4
C-O	[CH2]CC(=O)O + [O][SiH3]	403.0
C-H	O=C(O)C[CH]O[SiH3] + [H] (hydrogen atom)	403.7
C-O	O=[C]CCO[SiH3] + [OH] (hydroxyl radical)	460.1
O-H	[O]C(=O)CCO[SiH3] + [H] (hydrogen atom)	460.3
O-Si	[O]CCC(=O)O + [SiH3]	471.2

**O=C(O)CO[SiH3]**

bond	radicals formed	bond dissociation enthalpy (kJ/mol)
C-H	O=C(O)[CH]O[SiH3] + [H] (hydrogen atom)	352.1
C-C	O=[C]O + [CH2]O[SiH3]	366.4
C-O	[CH2]C(=O)O + [O][SiH3]	374.8
Si-H	O=C(O)CO[SiH2] + [H] (hydrogen atom)	383.9
C-O	O=[C]CO[SiH3] + [OH] (hydroxyl radical)	454.3
O-H	[O]C(=O)CO[SiH3] + [H] (hydrogen atom)	464.2
O-Si	[O]CC(=O)O + [SiH3]	472.4

**O=C(O)[SiH2]OCS**

bond	radicals formed	bond dissociation enthalpy (kJ/mol)
C-S	[CH2]O[SiH2]C(=O)O + [SH] (sulfanyl radical)	306.5
C-Si	O=[C]O + [SiH2]OCS	354.9
S-H	O=C(O)[SiH2]OC[S] + [H] (hydrogen atom)	368.4
O-H	[O]C(=O)[SiH2]OCS + [H] (hydrogen atom)	382.1
Si-H	O=C(O)[SiH]OCS + [H] (hydrogen atom)	382.6
C-O	[O][SiH2]C(=O)O + [CH2]S	384.9
C-H	O=C(O)[SiH2]O[CH]S + [H] (hydrogen atom)	389.9
C-O	O=[C][SiH2]OCS + [OH] (hydroxyl radical)	427.2
O-Si	O=C(O)[SiH2] + [O]CS	472.7

**O=CCO[SiH2]CO**

bond	radicals formed	bond dissociation enthalpy (kJ/mol)
C-H	O=C[CH]O[SiH2]CO + [H] (hydrogen atom)	335.5
C-C	[CH]=O (formyl radical) + [CH2]O[SiH2]CO	342.2
C-Si	O=CCO[SiH2] + [CH2]O	347.1
C-H	O=CCO[SiH2][CH]O + [H] (hydrogen atom)	359.2
C-O	[CH2][SiH2]OCC=O + [OH] (hydroxyl radical)	368.2
C-O	[CH2]C=O + [O][SiH2]CO	374.6
C-H	O=[C]CO[SiH2]CO + [H] (hydrogen atom)	378.5
Si-H	O=CCO[SiH]CO + [H] (hydrogen atom)	389.5
O-H	[O]C[SiH2]OCC=O + [H] (hydrogen atom)	405.8
O-Si	[O]CC=O + OC[SiH2]	494.7